## Reaction thermochemistry, calculated (isolated molecules, 298.15 K, machine-learned potential, ±0.03 eV)

reaction: heat of reaction (eV)
O=C(O)CCCCF + ClCl (chlorine) → O=C(O)CCCC(F)Cl + Cl (hydrogen chloride): -1.362
O=C(O)CCCCF + ClCl (chlorine) → O=C(O)C(Cl)CCCF + Cl (hydrogen chloride): -1.102
O=C(O)CCCCF + CO (methanol) → COC(=O)CCCCF + O (water): -0.210
O=C(O)CCCCF + C (methane) → CCCCCF + O=CO (formic acid): 0.450